# Isomers of C11H15N5O5S2, computed (gas phase, 298.15 K, ±0.3 kcal/mol)

isomer                                                    enthalpy above the lowest of these (kcal/mol)
O=C(CCOc1nsnc1[N+](=O)[O-])N[C@@H]1CS[C@@H]2NCO[C@@H]2C1  0.0
O=C(CCOc1nsnc1[N+](=O)[O-])N[C@@H]1CS[C@H]2NCO[C@H]2C1    2.4
O=C(CCOc1nsnc1[N+](=O)[O-])N[C@@H]1CS[C@@H]2NCO[C@H]2C1   2.4
O=C(CCOc1nsnc1[N+](=O)[O-])N[C@@H]1CS[C@H]2NCO[C@@H]2C1   4.5